**Electron affinities of radicals, computed (gas phase, 298.15 K, ±2 kJ/mol)**

radical	anion	electron affinity (kJ/mol)
CC#C[C]1C(=O)NC1C(C)(C)C	CC#C[C-]1C(=O)NC1C(C)(C)C	181.9
CC#CC1C(=O)[N]C1C(C)(C)C	CC#CC1C(=O)[N-]C1C(C)(C)C	289.5